Bond strengths of CN(CCc1ccccc1)C(=O)CC=O (calculated, isolated molecules, 298.15 K, ±0.6 kcal/mol):

bond: radicals formed, bond dissociation enthalpy (kcal/mol)
- C-N: [CH3] (methyl radical) + O=CCC(=O)[N]CCc1ccccc1, 91.7
- C-N: C[N]C(=O)CC=O + [CH2]Cc1ccccc1, 93.6
- C-C: [CH2]N(C)C(=O)CC=O + [CH2]c1ccccc1 (benzyl radical), 72.5
- C-C: [CH2]CN(C)C(=O)CC=O + [c]1ccccc1 (phenyl radical), 105.4
- C-N: C[N]CCc1ccccc1 + O=[C]CC=O, 94.1
- C-C: CN([C]=O)CCc1ccccc1 + [CH2]C=O, 78.6
- C-C: [CH2]C(=O)N(C)CCc1ccccc1 + [CH]=O (formyl radical), 80.3
- C-H: [CH2]N(CCc1ccccc1)C(=O)CC=O + [H] (hydrogen atom), 93.8
- C-H: CN([CH]Cc1ccccc1)C(=O)CC=O + [H] (hydrogen atom), 96.5
- C-H: CN(C[CH]c1ccccc1)C(=O)CC=O + [H] (hydrogen atom), 90.0
- C-H: CN(CCc1[c]cccc1)C(=O)CC=O + [H] (hydrogen atom), 112.5
- C-H: CN(CCc1c[c]ccc1)C(=O)CC=O + [H] (hydrogen atom), 112.8
- C-H: CN(CCc1cc[c]cc1)C(=O)CC=O + [H] (hydrogen atom), 113.4
- C-H: CN(CCc1ccccc1)C(=O)[CH]C=O + [H] (hydrogen atom), 90.5
- C-H: CN(CCc1ccccc1)C(=O)C[C]=O + [H] (hydrogen atom), 90.7